Bond lengths and angles of CCO[C@@H]1[C@H](S(N)(=O)=O)NCC[C@@]1(CN)OC(F)(F)F (calculated, gas phase, atoms numbered as in the SMILES, hydrogens last)

{"bond": "C1-C2", "length_angstrom": 1.507}
{"bond": "C2-O3", "length_angstrom": 1.431}
{"bond": "O3-C4", "length_angstrom": 1.409}
{"bond": "C4-C5", "length_angstrom": 1.535}
{"bond": "C5-S6", "length_angstrom": 1.787}
{"bond": "S6-N7", "length_angstrom": 1.638}
{"bond": "S6=O8", "length_angstrom": 1.430}
{"bond": "S6=O9", "length_angstrom": 1.431}
{"bond": "C5-N10", "length_angstrom": 1.448}
{"bond": "N10-C11", "length_angstrom": 1.464}
{"bond": "C11-C12", "length_angstrom": 1.527}
{"bond": "C12-C13", "length_angstrom": 1.527}
{"bond": "C13-C14", "length_angstrom": 1.523}
{"bond": "C14-N15", "length_angstrom": 1.456}
{"bond": "C13-O16", "length_angstrom": 1.466}
{"bond": "O16-C17", "length_angstrom": 1.332}
{"bond": "C17-F18", "length_angstrom": 1.324}
{"bond": "C17-F19", "length_angstrom": 1.344}
{"bond": "C17-F20", "length_angstrom": 1.338}
{"bond": "C13-C4", "length_angstrom": 1.541}
{"bond": "C1-H21", "length_angstrom": 1.089}
{"bond": "C1-H22", "length_angstrom": 1.089}
{"bond": "C1-H23", "length_angstrom": 1.088}
{"bond": "C2-H24", "length_angstrom": 1.091}
{"bond": "C2-H25", "length_angstrom": 1.093}
{"bond": "C4-H26", "length_angstrom": 1.090}
{"bond": "C5-H27", "length_angstrom": 1.090}
{"bond": "N7-H28", "length_angstrom": 1.009}
{"bond": "N7-H29", "length_angstrom": 1.009}
{"bond": "N10-H30", "length_angstrom": 1.016}
{"bond": "C11-H31", "length_angstrom": 1.089}
{"bond": "C11-H32", "length_angstrom": 1.091}
{"bond": "C12-H33", "length_angstrom": 1.091}
{"bond": "C12-H34", "length_angstrom": 1.088}
{"bond": "C14-H35", "length_angstrom": 1.089}
{"bond": "C14-H36", "length_angstrom": 1.096}
{"bond": "N15-H37", "length_angstrom": 1.010}
{"bond": "N15-H38", "length_angstrom": 1.010}

{"angle": "C1-C2-O3", "value_degrees": 107.4}
{"angle": "C2-O3-C4", "value_degrees": 114.1}
{"angle": "O3-C4-C5", "value_degrees": 110.2}
{"angle": "O3-C4-C13", "value_degrees": 107.0}
{"angle": "C5-C4-C13", "value_degrees": 108.0}
{"angle": "C4-C5-S6", "value_degrees": 111.9}
{"angle": "C4-C5-N10", "value_degrees": 113.6}
{"angle": "S6-C5-N10", "value_degrees": 107.7}
{"angle": "C5-S6-N7", "value_degrees": 101.8}
{"angle": "C5-S6-O8", "value_degrees": 108.0}
{"angle": "C5-S6-O9", "value_degrees": 108.1}
{"angle": "N7-S6-O8", "value_degrees": 110.0}
{"angle": "N7-S6-O9", "value_degrees": 106.5}
{"angle": "O8-S6-O9", "value_degrees": 120.8}